# Enthalpies of isomers (calculated, isolated molecules, 298.15 K, ±1.1 kJ/mol)

## C7H11NO2

isomer	ΔH relative to the lowest isomer listed (kJ/mol)
C=C(/C=C\NC(C)=O)OC	0
C=C(/C=C/NC(C)=O)OC	8

## C11H20N2O2

isomer	ΔH relative to the lowest isomer listed (kJ/mol)
COC(=O)[C@H]1CN[C@@H](C)[C@H]2NCCC[C@@H]21	12
COC(=O)[C@H]1CN[C@@H](C)[C@@H]2NCCC[C@H]21	2
COC(=O)[C@H]1CN[C@H](C)[C@H]2NCCC[C@@H]21	0
COC(=O)[C@H]1CN[C@H](C)[C@H]2NCCC[C@H]21	16

## C3H12O2Si2

isomer	ΔH relative to the lowest isomer listed (kJ/mol)
OCC[SiH2]OC[SiH3]	0
OCCCO[SiH2][SiH3]	15

## C13H25ClN2O3S

isomer	ΔH relative to the lowest isomer listed (kJ/mol)
CC(C)(CO)[C@]1(Cl)C[C@@H]1NCS(=O)(=O)NC1CCCC1	0
CC(C)(CO)[C@]1(Cl)C[C@H]1NCS(=O)(=O)NC1CCCC1	0

## C8H14O

isomer	ΔH relative to the lowest isomer listed (kJ/mol)
C/C(=C\C1CC1)CCO	8
C/C(=C/C1CC1)CCO	0

## C9H14FNO2

isomer	ΔH relative to the lowest isomer listed (kJ/mol)
C=C[C@H](CF)OC/C=C\NC(C)=O	0
C=C[C@H](CF)OC/C=C/NC(C)=O	11

## C11H15F3N4O4S

isomer	ΔH relative to the lowest isomer listed (kJ/mol)
CS[C@]1(CN)O[C@H](CC(=O)c2conn2)C[C@](N)(C(F)(F)F)O1	14
CS[C@]1(CN)O[C@@H](CC(=O)c2conn2)C[C@@](N)(C(F)(F)F)O1	0

## C14H17NO3

isomer	ΔH relative to the lowest isomer listed (kJ/mol)
CC(C)(C)[C@H](C=O)/C=C/c1ccc([N+](=O)[O-])cc1	0
CC(C)(C)[C@H](C=O)/C=C\c1ccc([N+](=O)[O-])cc1	6